Computed effects of one substituent (isolated molecules, 298.15 K, ±0.02 eV):

**Addition of hydrogen cyanide to the carbonyl group with C#N**

substituent: molecule, product, reaction enthalpy (eV)
hydroxymethyl: O=C(CCl)c1cccc(CO)c1, N#CC(O)(CCl)c1cccc(CO)c1, -0.455
ethyl: CCc1cccc(C(=O)CCl)c1, CCc1cccc(C(O)(C#N)CCl)c1, -0.463
acetoxy: CC(=O)Oc1cccc(C(=O)CCl)c1, CC(=O)Oc1cccc(C(O)(C#N)CCl)c1, -0.474
cyano: N#Cc1cccc(C(=O)CCl)c1, N#Cc1cccc(C(O)(C#N)CCl)c1, -0.457
mercapto: O=C(CCl)c1cccc(S)c1, N#CC(O)(CCl)c1cccc(S)c1, -0.457

**Bond dissociation enthalpy**

substituent: molecule, product, bond dissociation enthalpy (eV)
4-aminophenyl: Nc1ccc(C(N)(O)CC=O)cc1, N[C](O)c1ccc(N)cc1 + [CH2]C=O, 3.074
H: NC(O)CC=O, N[CH]O + [CH2]C=O, 3.552
propargyl: C#CCC(N)(O)CC=O, C#CC[C](N)O + [CH2]C=O, 3.475
mercapto: NC(O)(S)CC=O, N[C](O)S + [CH2]C=O, 3.308
trifluoromethoxy: NC(O)(CC=O)OC(F)(F)F, N[C](O)OC(F)(F)F + [CH2]C=O, 3.533

H: COC(=O)C(N)N, COC(=O)C([NH])N + [H], 4.438
carbamoyl: NC(=O)COC(=O)C(N)N, [NH]C(N)C(=O)OCC(N)=O + [H], 4.392
tert-butyl: CC(C)(C)COC(=O)C(N)N, CC(C)(C)COC(=O)C([NH])N + [H], 4.433
acetoxy: CC(=O)OCOC(=O)C(N)N, CC(=O)OCOC(=O)C([NH])N + [H], 4.467
methoxycarbonyl: COC(=O)COC(=O)C(N)N, COC(=O)COC(=O)C([NH])N + [H], 4.493